## Calculated vibrations (isolated molecules, harmonic)

### C#C[C@@H](C=C)OC(=O)CCC(C)=O, C10H12O3

Vibrational wavenumbers, cm⁻¹: 14, 30, 41, 68, 79, 92, 142, 149, 169, 224, 255, 291, 307, 342, 396, 449, 473, 526, 573, 610, 628, 651, 668, 681, 691, 776, 840, 899, 951, 955, 962, 991, 1001, 1011, 1033, 1048, 1095, 1137, 1190, 1212, 1230, 1265, 1321, 1328, 1379, 1383, 1401, 1418, 1451, 1455, 1461, 1474, 1486, 1699, 1780, 1796, 2184, 3042, 3046, 3067, 3073, 3102, 3114, 3126, 3156, 3165, 3178, 3253, 3463
Zero-point energy: 520.0 kJ/mol
Entropy at 298.15 K (vibrations below 60 cm^-1 counted as 60): 507.7 J/(mol K)
Rotational constants (GHz): 1.750, 0.392, 0.353

### C#C[C@@H](C=C)OC(=O)CCOC, C9H12O3

Vibrational wavenumbers, cm⁻¹: 23, 55, 68, 89, 104, 117, 128, 177, 217, 249, 288, 305, 317, 383, 450, 511, 522, 582, 601, 643, 663, 683, 707, 864, 886, 938, 963, 983, 1014, 1028, 1045, 1055, 1097, 1143, 1170, 1186, 1210, 1245, 1282, 1296, 1310, 1327, 1362, 1382, 1429, 1459, 1462, 1482, 1501, 1512, 1529, 1698, 1808, 2183, 2996, 3002, 3046, 3057, 3062, 3065, 3139, 3142, 3152, 3177, 3249, 3464
Zero-point energy: 510.1 kJ/mol
Entropy at 298.15 K (vibrations below 60 cm^-1 counted as 60): 484.3 J/(mol K)
Rotational constants (GHz): 1.293, 0.594, 0.541

### C#C[C@@H](C=C)OC(=O)C[Si](C)(C)C, C10H16O2Si

Vibrational wavenumbers, cm⁻¹: 19, 36, 52, 68, 89, 112, 133, 149, 161, 166, 173, 180, 188, 218, 224, 263, 289, 344, 372, 400, 506, 551, 569, 633, 648, 676, 680, 683, 697, 701, 716, 723, 739, 813, 829, 874, 879, 881, 908, 946, 961, 1010, 1022, 1065, 1111, 1162, 1173, 1276, 1291, 1293, 1299, 1312, 1327, 1347, 1452, 1456, 1460, 1461, 1463, 1469, 1471, 1477, 1693, 1773, 2184, 3027, 3028, 3029, 3069, 3097, 3110, 3111, 3112, 3114, 3115, 3119, 3135, 3150, 3176, 3245, 3464
Zero-point energy: 612.5 kJ/mol
Entropy at 298.15 K (vibrations below 60 cm^-1 counted as 60): 555.9 J/(mol K)
Rotational constants (GHz): 1.210, 0.378, 0.356

### C#C[C@@H](C=C)OC(C)=O, C7H8O2

Vibrational wavenumbers, cm⁻¹: 47, 61, 87, 93, 152, 201, 243, 326, 358, 419, 536, 588, 610, 648, 655, 681, 686, 893, 943, 962, 988, 1008, 1030, 1059, 1073, 1137, 1268, 1321, 1330, 1384, 1411, 1451, 1481, 1487, 1699, 1808, 2182, 3068, 3068, 3144, 3157, 3179, 3183, 3253, 3464
Zero-point energy: 345.8 kJ/mol
Entropy at 298.15 K (vibrations below 60 cm^-1 counted as 60): 416.4 J/(mol K)
Rotational constants (GHz): 2.722, 1.090, 0.888

### C#CCC(=O)O[C@@H](C=C)B(O)O, C7H9BO4

Vibrational wavenumbers, cm⁻¹: 25, 49, 60, 80, 90, 130, 170, 190, 262, 293, 312, 333, 402, 441, 502, 529, 579, 593, 624, 648, 658, 672, 675, 762, 843, 917, 936, 949, 971, 996, 1020, 1029, 1030, 1041, 1131, 1195, 1217, 1293, 1320, 1320, 1356, 1389, 1452, 1460, 1469, 1690, 1805, 2179, 3068, 3074, 3141, 3161, 3174, 3256, 3460, 3809, 3857
Zero-point energy: 413.2 kJ/mol
Entropy at 298.15 K (vibrations below 60 cm^-1 counted as 60): 475.9 J/(mol K)
Rotational constants (GHz): 1.199, 0.679, 0.619

### C#CCC(=O)O[C@@H](C=C)CC#C, C10H10O2

Vibrational wavenumbers, cm⁻¹: 15, 54, 62, 71, 116, 121, 147, 189, 248, 312, 316, 337, 363, 420, 468, 483, 581, 611, 648, 651, 660, 663, 672, 746, 844, 914, 956, 957, 975, 990, 1016, 1026, 1046, 1101, 1143, 1213, 1220, 1306, 1315, 1322, 1333, 1365, 1401, 1459, 1464, 1482, 1697, 1800, 2179, 2186, 3055, 3058, 3075, 3109, 3130, 3158, 3179, 3254, 3463, 3464
Zero-point energy: 446.2 kJ/mol
Entropy at 298.15 K (vibrations below 60 cm^-1 counted as 60): 478.3 J/(mol K)
Rotational constants (GHz): 1.699, 0.545, 0.434